One bond to hydrogen stretched or pressed: calculated positions (Å) and forces (eV/Å, ±0.009); atoms in the order of the SMILES, hydrogens last

| molecule | bond | relaxed length (Å) | length (Å) | force on H, away from its neighbour (eV/Å) | energy above the relaxed shape (eV) |
| --- | --- | --- | --- | --- | --- |
| CC(C)(C)C[C@H](Cl)c1ccco1 | C4–H20 | 1.09 | 1.31 | -3.89 | 0.52 |
| C=C[C@H](CCl)S/C=C/F | C3–H13 | 1.09 | 1.01 | 3.67 | 0.15 |

**CC(C)(C)C[C@H](Cl)c1ccco1**

Positions:
C1 1.98 -0.02 -2.08
C2 1.16 -0.13 -0.80
C3 1.95 -0.96 0.22
C4 0.93 1.28 -0.25
C5 -0.15 -0.84 -1.18
C6 -1.03 -1.32 -0.03
Cl7 -2.39 -2.29 -0.74
C8 -1.59 -0.25 0.83
C9 -1.62 -0.09 2.18
C10 -2.26 1.17 2.41
C11 -2.57 1.66 1.19
O12 -2.17 0.81 0.21
H13 2.92 0.50 -1.89
H14 2.21 -1.00 -2.49
H15 1.43 0.54 -2.84
H16 2.94 -0.51 0.38
H17 1.45 -0.98 1.19
H18 2.09 -1.98 -0.12
H19 0.33 1.87 -0.94
H20 2.08 1.88 -0.08
H21 0.42 1.26 0.71
H22 -0.75 -0.18 -1.81
H23 0.09 -1.72 -1.77
H24 -0.50 -2.02 0.61
H25 -1.23 -0.78 2.90
H26 -2.45 1.64 3.36
H27 -3.06 2.56 0.85

Forces:
C1 0.01 -0.03 0.01
C2 0.24 0.11 0.05
C3 0.01 -0.03 0.00
C4 2.91 1.43 0.37
C5 -0.05 0.08 0.00
C6 -0.02 -0.02 0.00
Cl7 0.01 0.00 0.00
C8 0.01 -0.01 0.03
C9 0.00 0.00 -0.04
C10 0.00 0.00 0.04
C11 -0.01 -0.01 -0.04
O12 0.00 0.02 0.01
H13 -0.01 0.01 0.01
H14 -0.01 -0.01 -0.01
H15 0.00 0.01 -0.01
H16 -0.01 0.01 -0.01
H17 0.01 0.00 -0.01
H18 -0.01 0.01 0.00
H19 0.17 0.10 0.00
H20 -3.43 -1.77 -0.48
H21 0.17 0.09 0.06
H22 0.00 -0.02 0.00
H23 0.01 0.01 0.00
H24 0.01 0.00 0.00
H25 0.00 0.00 0.01
H26 0.00 -0.01 -0.01
H27 0.00 0.00 0.00

**C=C[C@H](CCl)S/C=C/F**

Positions:
C1 -0.13 -1.81 -1.26
C2 0.06 -1.45 0.01
C3 0.72 -0.17 0.41
C4 1.79 -0.37 1.47
Cl5 3.14 -1.35 0.84
S6 -0.50 0.97 1.16
C7 -1.55 1.23 -0.21
C8 -1.71 2.46 -0.69
F9 -2.58 2.72 -1.66
H10 0.21 -1.19 -2.08
H11 -0.63 -2.74 -1.51
H12 -0.29 -2.07 0.82
H13 1.12 0.29 -0.39
H14 2.21 0.58 1.78
H15 1.39 -0.89 2.34
H16 -2.10 0.40 -0.62
H17 -1.18 3.34 -0.34

Forces:
C1 0.02 0.03 0.01
C2 -0.03 -0.06 0.05
C3 -1.37 -1.66 2.76
C4 -0.04 -0.05 0.06
Cl5 0.00 0.00 -0.01
S6 0.00 0.01 0.05
C7 0.01 0.00 -0.01
C8 -0.01 0.03 -0.01
F9 0.01 -0.01 0.02
H10 0.00 -0.01 0.00
H11 -0.01 0.00 0.00
H12 -0.01 -0.01 0.00
H13 1.43 1.71 -2.91
H14 0.01 0.01 0.00
H15 0.01 0.01 0.00
H16 -0.01 -0.01 -0.01
H17 -0.01 -0.01 -0.01